Bonds broken and formed (calculated, isolated molecules, 298.15 K, bond dissociation enthalpies in kJ/mol, machine-learned potential, ±2 kJ/mol)

NCOC(=O)CC1CC1 + chloromethane, CCl → methane, C + NCOC(=O)C(Cl)C1CC1; broken H-C in NCOC(=O)CC1CC1 377, C-Cl in chloromethane, CCl 350; formed H-C in methane, C 438, C-Cl in NCOC(=O)C(Cl)C1CC1 302; ΔH 727 - 740 = -13 kJ/mol